**Enthalpies of isomers of C15H15F3N2OS (computed, isolated molecules, 298.15 K, machine-learned potential, ±4 kJ/mol)**

isomer: enthalpy above the lowest of these (kJ/mol)
- OCCc1ccc2c(n1)N[C@H](C(F)(F)F)[C@H]2Cc1cccs1: 0.0
- N#C[C@H]1S[C@H]2c3cccnc3C[C@@H]2CCC[C@@H]1OC(F)(F)F: 56.9